## Computed isomers (isolated molecules, 298.15 K)

### C13H24S (±1 kJ/mol)

| isomer | enthalpy above the lowest of these (kJ/mol) |
| --- | --- |
| CC(C)(C)[C@@]12CCCCC[C@@H]1CSC2 | 0 |
| CC(C)(C)[C@@]12CCCCC[C@H]1CSC2 | 26 |

### C11H14FNO (±1 kJ/mol)

| isomer | enthalpy above the lowest of these (kJ/mol) |
| --- | --- |
| CN(C)CO/C=C\c1ccc(F)cc1 | 0 |
| CN(C)CO/C=C/c1ccc(F)cc1 | 3 |

### C8H13NO3 (±2 kJ/mol)

| isomer | enthalpy above the lowest of these (kJ/mol) |
| --- | --- |
| CC(=O)[C@@H]1CN(C(C)=O)CCO1 | 0 |
| O=C(O)N1CCO[C@@H](C2CC2)C1 | 31 |
| C=C[C@@H]1CN(C(=O)OC)CCO1 | 56 |
| O=C(O)[C@@H]1CN(C2CC2)CCO1 | 89 |
| C=CN1CCO[C@@H](C(=O)OC)C1 | 102 |
| C=C[C@@H]1CN(OC(C)=O)CCO1 | 207 |

### C17H25NO2S2 (±4 kJ/mol)

| isomer | enthalpy above the lowest of these (kJ/mol) |
| --- | --- |
| NS(=O)(=O)[C@@H]1CCC[C@H]2CCS[C@]21CCCc1ccccc1 | 0 |
| C#C[C@@]12CCC[C@@H]1[C@H](O[C@]1(OCC)C[C@@H]3SCS[C@@H]3CN1)C2 | 281 |

### C8H9N3O3 (±3 kJ/mol)

| isomer | enthalpy above the lowest of these (kJ/mol) |
| --- | --- |
| Nc1ccc(NC(=O)NC(=O)O)cc1 | 0 |
| NC(=O)N(C(=O)O)c1ccc(N)cc1 | 6 |
| CC(=O)N[C@@H]1C(=O)NC(=O)[C@H]1CC#N | 56 |
| O=C(O)CNC(=O)Nc1ccncc1 | 74 |
| NC(=O)NC(=O)NOc1ccccc1 | 191 |
| CC(=O)ONC(=O)Nc1ccncc1 | 244 |
| CNC(=O)Nc1ccc([N+](=O)[O-])cc1 | 370 |
| N[C@@H](NC(=O)c1ccccc1)[N+](=O)[O-] | 379 |

### C6H13NS (±0.8 kJ/mol)

| isomer | enthalpy above the lowest of these (kJ/mol) |
| --- | --- |
| NC[C@@H]1CC[C@H](S)C1 | 0 |
| NC[C@@H]1CC[C@@H](S)C1 | 1 |

### C12H23N7S (±1.3 kJ/mol)

| isomer | enthalpy above the lowest of these (kJ/mol) |
| --- | --- |
| Nc1nc(N[C@@]23CCCCCN[C@H]2[C@H](S)CNC3)n[nH]1 | 0 |
| Nc1nc(N[C@@]23CCCCCN[C@@H]2[C@H](S)CNC3)n[nH]1 | 2 |
| Nc1nc(N[C@@]23CCCCCN[C@@H]2[C@@H](S)CNC3)n[nH]1 | 4 |
| Nc1nc(N[C@@]23CCCCCN[C@H]2[C@@H](S)CNC3)n[nH]1 | 23 |

### C11H8ClF3 (±1 kJ/mol)

| isomer | enthalpy above the lowest of these (kJ/mol) |
| --- | --- |
| C=C(/C=C/Cl)c1ccc(C(F)(F)F)cc1 | 0 |
| C=C(/C=C\Cl)c1ccc(C(F)(F)F)cc1 | 7 |